Isomers, calculated (isolated molecules, 298.15 K):

**C11H20O (±0.01 eV)**

isomer	relative enthalpy (eV)
CC[C@H]1C[C@@H](C(C)C)CCC1=O	0.000
CC[C@H]1C[C@H](C(C)C)CCC1=O	0.054

**C12H14O3 (±0.03 eV)**

isomer	relative enthalpy (eV)
CC(=O)OCC(=O)Cc1ccc(C)cc1	0.000
COC(=O)CC(=O)CCc1ccccc1	0.200
CC(=O)CCC(=O)COc1ccccc1	0.743

**C4H8N2O2 (±0.016 eV)**

isomer	relative enthalpy (eV)
N=C(CO)CC(N)=O	0.000
C/C=N/OC(=O)CN	1.664
CC(=O)O[C@H]1C[N@]1N	1.964
NCC/C=C/[N+](=O)[O-]	3.501
C=CN(C)C[N+](=O)[O-]	3.678

**C3H4FN3O (±0.016 eV)**

isomer	relative enthalpy (eV)
N#CNC(=O)NCF	0.000
OCn1ncnc1F	0.799
[N-]=[N+]=NC(=O)CCF	1.627
Nc1noc(F)c1N	1.736
NNc1ocnc1F	1.964
[N-]=[N+]=NCC(=O)CF	2.342